**Bond strengths, computed (gas phase, 298.15 K, some bonds left out, ±3 kJ/mol)**

COc1ccc(BCCF)cc1

| bond | radicals formed | bond dissociation enthalpy (kJ/mol) |
| --- | --- | --- |
| C-O | methyl radical, [CH3] + [O]c1ccc(BCCF)cc1 | 282 |
| C-C | [CH2]Bc1ccc(OC)cc1 + [CH2]F | 353 |
| C-H | COc1ccc(B[CH]CF)cc1 + hydrogen atom, [H] | 383 |
| C-H | COc1ccc(BC[CH]F)cc1 + hydrogen atom, [H] | 407 |
| C-H | [CH2]Oc1ccc(BCCF)cc1 + hydrogen atom, [H] | 411 |
| C-O | methoxy radical, C[O] + FCCBc1cc[c]cc1 | 432 |
| C-B | [BH]c1ccc(OC)cc1 + [CH2]CF | 436 |
| B-H | COc1ccc([B]CCF)cc1 + hydrogen atom, [H] | 437 |
| C-H | COc1c[c]c(BCCF)cc1 + hydrogen atom, [H] | 467 |
| C-H | COc1[c]cc(BCCF)cc1 + hydrogen atom, [H] | 470 |
| C-B | COc1cc[c]cc1 + [BH]CCF | 509 |

COc1ccc(BCc2ccc(OC)cc2)cc1

| bond | radicals formed | bond dissociation enthalpy (kJ/mol) |
| --- | --- | --- |
| C-O | COc1ccc(BCc2ccc([O])cc2)cc1 + methyl radical, [CH3] | 261 |
| C-O | methyl radical, [CH3] + COc1ccc(CBc2ccc([O])cc2)cc1 | 277 |
| C-H | COc1ccc(B[CH]c2ccc(OC)cc2)cc1 + hydrogen atom, [H] | 333 |
| C-B | [BH]c1ccc(OC)cc1 + [CH2]c1ccc(OC)cc1 | 380 |
| C-C | [CH2]Bc1ccc(OC)cc1 + COc1cc[c]cc1 | 400 |
| C-H | [CH2]Oc1ccc(CBc2ccc(OC)cc2)cc1 + hydrogen atom, [H] | 407 |
| C-H | [CH2]Oc1ccc(BCc2ccc(OC)cc2)cc1 + hydrogen atom, [H] | 410 |
| C-O | COc1ccc(BCc2cc[c]cc2)cc1 + methoxy radical, C[O] | 425 |
| C-O | methoxy radical, C[O] + COc1ccc(CBc2cc[c]cc2)cc1 | 431 |
| B-H | COc1ccc([B]Cc2ccc(OC)cc2)cc1 + hydrogen atom, [H] | 440 |
| C-H | COc1c[c]c(BCc2ccc(OC)cc2)cc1 + hydrogen atom, [H] | 465 |
| C-H | COc1[c]cc(BCc2ccc(OC)cc2)cc1 + hydrogen atom, [H] | 469 |
| C-H | COc1[c]cc(CBc2ccc(OC)cc2)cc1 + hydrogen atom, [H] | 470 |
| C-H | COc1c[c]c(CBc2ccc(OC)cc2)cc1 + hydrogen atom, [H] | 471 |
| C-B | COc1cc[c]cc1 + [BH]Cc1ccc(OC)cc1 | 508 |